Relaxed molecules: calculated positions (bohr); atoms in the order of the SMILES, hydrogens last

CC(=O)O[C@H]1NC(=O)[C@H]1[N+](=O)[O-]:

Bonds of each atom but hydrogen, with their lengths:
C1: C2 2.821, H13 2.055, H14 2.057, H15 2.048
C2: C1 2.821, O3 2.273, O4 2.566
O3: C2 2.273
O4: C2 2.566, C5 2.671
C5: O4 2.671, N6 2.720, C9 2.922, H16 2.054
N6: C5 2.720, C7 2.593, H17 1.903
C7: N6 2.593, O8 2.253, C9 2.926
O8: C7 2.253
C9: C5 2.922, C7 2.926, N10 2.803, H18 2.047
N10: C9 2.803, O11 2.307, O12 2.301
O11: N10 2.307
O12: N10 2.301

Double bonds: C2=O3, C7=O8, N10=O11

18
CC(=O)O[C@H]1NC(=O)[C@H]1[N+](=O)[O-]
C 4.176 -0.483 3.659
C 1.407 -0.413 3.125
O -0.262 -0.047 4.624
O 0.933 -0.791 0.632
C -1.666 -0.729 0.021
N -2.858 1.705 0.248
C -3.293 2.058 -2.284
O -4.315 3.657 -3.498
C -2.075 -0.538 -2.866
N 0.314 -0.465 -4.330
O 1.012 -2.464 -5.245
O 1.420 1.549 -4.459
H 4.985 -2.225 2.928
H 5.084 1.084 2.683
H 4.485 -0.333 5.678
H -2.638 -2.263 0.980
H -3.411 2.654 1.802
H -3.292 -1.957 -3.701

NC(=O)/C=C/C=N\CC(=O)O:

Bonds of each atom but hydrogen, with their lengths:
N1: C2 2.565, H12 1.892, H13 1.897
C2: N1 2.565, O3 2.296, C4 2.819
O3: C2 2.296
C4: C2 2.819, C5 2.529, H14 2.049
C5: C4 2.529, C6 2.755, H15 2.044
C6: C5 2.755, N7 2.412, H16 2.055
N7: C6 2.412, C8 2.749
C8: N7 2.749, C9 2.877, H17 2.062, H18 2.061
C9: C8 2.877, O10 2.265, O11 2.524
O10: C9 2.265
O11: C9 2.524, H19 1.841

Double bonds: C2=O3, C4=C5, C6=N7, C9=O10

19
NC(=O)/C=C/C=N\CC(=O)O
N 5.005 -1.108 6.128
C 3.136 -1.680 4.467
O 2.000 -3.675 4.498
C 2.579 0.345 2.587
C 0.778 0.001 0.845
C 0.189 1.954 -1.006
N -1.477 1.853 -2.747
C -3.026 -0.399 -3.037
C -4.849 -0.087 -5.241
O -6.310 -1.712 -5.836
O -4.684 2.124 -6.447
H 5.918 0.548 6.084
H 5.468 -2.393 7.444
H 3.646 2.093 2.655
H -0.240 -1.772 0.848
H 1.287 3.687 -0.888
H -1.891 -2.079 -3.415
H -4.159 -0.777 -1.357
H -3.365 3.075 -5.584

C[S@](=O)[C@@H]1C=CCC[C@H]1c1cccs1:

Bonds of each atom but hydrogen, with their lengths:
C1: S2 3.395, H15 2.054, H16 2.056, H17 2.056
S2: C1 3.395, O3 2.804, C4 3.476
O3: S2 2.804
C4: S2 3.476, C5 2.826, C9 2.896, H18 2.066
C5: C4 2.826, C6 2.527, H19 2.046
C6: C5 2.527, C7 2.829, H20 2.047
C7: C6 2.829, C8 2.880, H21 2.062, H22 2.069
C8: C7 2.880, C9 2.902, H23 2.065, H24 2.058
C9: C4 2.896, C8 2.902, C10 2.838, H25 2.063
C10: C9 2.838, C11 2.588, S14 3.265
C11: C10 2.588, C12 2.686, H26 2.042
C12: C11 2.686, C13 2.579, H27 2.039
C13: C12 2.579, S14 3.237, H28 2.035
S14: C10 3.265, C13 3.237

Double bonds: S2=O3, C5=C6
Aromatic bonds: C10:C11, C10:S14, C11:C12, C12:C13, C13:S14

28
C[S@](=O)[C@@H]1C=CCC[C@H]1c1cccs1
C -1.167 -5.150 4.815
S 1.449 -3.797 3.126
O 2.980 -2.418 5.028
C -0.388 -1.391 1.418
C -2.152 -2.615 -0.419
C -1.693 -2.725 -2.902
C 0.591 -1.595 -4.131
C 2.614 -0.868 -2.215
C 1.509 0.395 0.153
C 0.394 2.956 -0.352
C 1.549 5.222 0.124
C 0.061 7.350 -0.562
C -2.223 6.667 -1.545
S -2.563 3.449 -1.645
H -0.363 -6.531 6.106
H -2.113 -3.661 5.871
H -2.448 -6.080 3.503
H -1.414 -0.385 2.903
H -3.885 -3.414 0.318
H -3.087 -3.593 -4.124
H 1.367 -2.922 -5.505
H -0.010 0.062 -5.215
H 3.619 -2.569 -1.614
H 4.000 0.388 -3.073
H 3.041 0.714 1.498
H 3.405 5.345 0.967
H 0.650 9.287 -0.323
H -3.724 7.871 -2.206

CC(C)(C)C/N=C\CCO:

Bonds of each atom but hydrogen, with their lengths:
C1: C2 2.881, H11 2.063, H12 2.057, H13 2.062
C2: C1 2.881, C3 2.885, C4 2.883, C5 2.897
C3: C2 2.885, H14 2.061, H15 2.061, H16 2.066
C4: C2 2.883, H17 2.062, H18 2.061, H19 2.062
C5: C2 2.897, N6 2.752, H20 2.066, H21 2.067
N6: C5 2.752, C7 2.403
C7: N6 2.403, C8 2.843, H22 2.062
C8: C7 2.843, C9 2.883, H23 2.054, H24 2.064
C9: C8 2.883, O10 2.676, H25 2.070, H26 2.056
O10: C9 2.676, H27 1.817

Double bond: N6=C7

27
CC(C)(C)C/N=C\CCO
C -2.965 3.575 -2.386
C -2.200 2.077 -0.047
C -3.652 -0.414 0.044
C -2.769 3.612 2.326
C 0.645 1.534 -0.089
N 1.341 0.060 -2.306
C 3.133 -1.538 -2.198
C 4.743 -2.306 0.016
C 3.811 -4.822 1.072
O 1.348 -4.635 2.102
H -1.988 5.391 -2.441
H -2.495 2.540 -4.100
H -4.993 3.946 -2.369
H -5.682 -0.066 0.107
H -3.251 -1.550 -1.628
H -3.145 -1.496 1.729
H -1.714 5.384 2.328
H -4.776 4.069 2.425
H -2.268 2.562 4.029
H 1.167 0.613 1.685
H 1.656 3.334 -0.199
H 3.515 -2.569 -3.942
H 4.743 -0.891 1.505
H 6.685 -2.546 -0.642
H 3.884 -6.275 -0.400
H 5.021 -5.431 2.618
H 0.207 -4.164 0.769